Proton affinity by substituent (computed, isolated molecules, 298.15 K, from a machine-learned potential, ±0.02 eV):

substituent: molecule | product | proton affinity (eV)
trifluoromethoxy: CC#CC(=N)COC(F)(F)F | CC#CC(=[NH2+])COC(F)(F)F | 9.590
difluoromethyl: CC#CC(=N)CC(F)F | CC#CC(=[NH2+])CC(F)F | 9.652
H: CC#CC(C)=N | CC#CC(C)=[NH2+] | 9.780
propargyl: C#CCCC(=N)C#CC | C#CCCC(=[NH2+])C#CC | 9.934
cyclobutyl: CC#CC(=N)CC1CCC1 | CC#CC(=[NH2+])CC1CCC1 | 9.941
aminomethyl: CC#CC(=N)CCN | CC#CC(=[NH2+])CCN | 10.234